Calculated positions (Å), molecules relaxed and distorted. Atoms in the order of the SMILES, hydrogens last

COP(=O)(OC)O[C@H]1C[C@H](N)CO1:

0.674 eV higher:
| atom | x (Å) | y (Å) | z (Å) |
| --- | --- | --- | --- |
| C1 | 0.560 | 2.566 | -3.096 |
| O2 | 0.082 | 1.890 | -1.871 |
| P3 | 0.128 | 0.351 | -1.912 |
| O4 | -0.511 | -0.357 | -3.014 |
| O5 | 1.607 | 0.059 | -1.674 |
| C6 | 2.124 | -1.272 | -1.813 |
| O7 | -0.596 | 0.006 | -0.489 |
| C8 | 0.001 | 0.360 | 0.729 |
| C9 | -1.098 | 0.543 | 1.760 |
| C10 | -1.421 | -0.872 | 2.129 |
| N11 | -2.012 | -1.172 | 3.363 |
| C12 | -0.029 | -1.520 | 2.036 |
| O13 | 0.760 | -0.701 | 1.221 |
| H14 | 0.260 | 3.659 | -2.943 |
| H15 | 1.615 | 2.477 | -3.149 |
| H16 | 0.058 | 2.192 | -3.956 |
| H17 | 1.668 | -1.757 | -2.727 |
| H18 | 1.810 | -1.810 | -0.930 |
| H19 | 3.168 | -1.227 | -1.834 |
| H20 | 0.648 | 1.254 | 0.586 |
| H21 | -1.947 | 1.134 | 1.361 |
| H22 | -0.715 | 1.088 | 2.618 |
| H23 | -2.035 | -1.326 | 1.359 |
| H24 | -1.540 | -0.617 | 4.150 |
| H25 | -3.050 | -0.865 | 3.423 |
| H26 | 0.004 | -2.497 | 1.649 |
| H27 | 0.458 | -1.571 | 3.042 |

Relaxed:
| atom | x (Å) | y (Å) | z (Å) |
| --- | --- | --- | --- |
| C1 | 0.544 | 2.580 | -3.073 |
| O2 | 0.065 | 1.912 | -1.897 |
| P3 | 0.091 | 0.338 | -1.885 |
| O4 | -0.525 | -0.346 | -3.009 |
| O5 | 1.635 | 0.068 | -1.688 |
| C6 | 2.109 | -1.283 | -1.797 |
| O7 | -0.605 | 0.016 | -0.511 |
| C8 | 0.014 | 0.376 | 0.740 |
| C9 | -1.095 | 0.568 | 1.746 |
| C10 | -1.414 | -0.885 | 2.119 |
| N11 | -2.042 | -1.147 | 3.401 |
| C12 | -0.026 | -1.523 | 2.054 |
| O13 | 0.781 | -0.685 | 1.213 |
| H14 | 0.296 | 3.628 | -2.953 |
| H15 | 1.622 | 2.459 | -3.155 |
| H16 | 0.054 | 2.177 | -3.955 |
| H17 | 1.711 | -1.745 | -2.698 |
| H18 | 1.809 | -1.844 | -0.916 |
| H19 | 3.190 | -1.224 | -1.846 |
| H20 | 0.669 | 1.228 | 0.580 |
| H21 | -1.938 | 1.118 | 1.338 |
| H22 | -0.699 | 1.094 | 2.616 |
| H23 | -2.047 | -1.316 | 1.345 |
| H24 | -1.572 | -0.639 | 4.139 |
| H25 | -3.007 | -0.845 | 3.397 |
| H26 | -0.047 | -2.532 | 1.648 |
| H27 | 0.429 | -1.551 | 3.046 |

CC(=O)CCCC1CC1:

5.834 eV higher:
| atom | x (Å) | y (Å) | z (Å) |
| --- | --- | --- | --- |
| C1 | -3.275 | -1.622 | 0.153 |
| C2 | -1.883 | -1.393 | 0.112 |
| O3 | -1.188 | -1.669 | 1.013 |
| C4 | -1.099 | -0.712 | -1.054 |
| C5 | 0.225 | -0.476 | -1.055 |
| C6 | 0.311 | 0.850 | -0.103 |
| C7 | 1.864 | 1.214 | -0.041 |
| C8 | 2.316 | 2.036 | 1.156 |
| C9 | 2.624 | 0.667 | 0.954 |
| H10 | -3.580 | -2.088 | -0.714 |
| H11 | -3.479 | -1.980 | 1.104 |
| H12 | -3.829 | -0.661 | 0.151 |
| H13 | -1.232 | -1.609 | -1.915 |
| H14 | -1.786 | -0.236 | -1.293 |
| H15 | 0.667 | -0.183 | -2.095 |
| H16 | 0.834 | -1.086 | -0.579 |
| H17 | -0.313 | 1.619 | -0.818 |
| H18 | -0.078 | 0.682 | 0.871 |
| H19 | 2.205 | 1.473 | -0.959 |
| H20 | 3.094 | 2.820 | 0.967 |
| H21 | 1.277 | 2.261 | 1.840 |
| H22 | 2.042 | -0.010 | 1.519 |
| H23 | 3.769 | 0.418 | 0.794 |

Relaxed:
| atom | x (Å) | y (Å) | z (Å) |
| --- | --- | --- | --- |
| C1 | -3.273 | -1.635 | 0.163 |
| C2 | -1.786 | -1.386 | 0.157 |
| O3 | -1.101 | -1.603 | 1.132 |
| C4 | -1.201 | -0.866 | -1.140 |
| C5 | 0.243 | -0.410 | -1.023 |
| C6 | 0.395 | 0.879 | -0.222 |
| C7 | 1.836 | 1.287 | -0.071 |
| C8 | 2.268 | 2.059 | 1.141 |
| C9 | 2.660 | 0.614 | 0.989 |
| H10 | -3.557 | -2.254 | -0.688 |
| H11 | -3.568 | -2.116 | 1.090 |
| H12 | -3.800 | -0.686 | 0.058 |
| H13 | -1.297 | -1.680 | -1.866 |
| H14 | -1.843 | -0.064 | -1.513 |
| H15 | 0.655 | -0.263 | -2.024 |
| H16 | 0.829 | -1.195 | -0.545 |
| H17 | -0.171 | 1.680 | -0.705 |
| H18 | -0.034 | 0.736 | 0.772 |
| H19 | 2.350 | 1.522 | -0.994 |
| H20 | 3.037 | 2.806 | 1.026 |
| H21 | 1.509 | 2.296 | 1.872 |
| H22 | 2.155 | -0.110 | 1.613 |
| H23 | 3.694 | 0.391 | 0.775 |

CN(C)[C@H]1CCC(=O)N1:

Relaxed:
| atom | x (Å) | y (Å) | z (Å) |
| --- | --- | --- | --- |
| C1 | 0.668 | -0.511 | 1.512 |
| N2 | -0.619 | 0.057 | 1.148 |
| C3 | -1.689 | -0.873 | 1.466 |
| C4 | -0.699 | 0.504 | -0.230 |
| C5 | 0.356 | 1.568 | -0.587 |
| C6 | 1.432 | 0.838 | -1.393 |
| C7 | 0.754 | -0.431 | -1.881 |
| O8 | 1.186 | -1.228 | -2.686 |
| N9 | -0.446 | -0.517 | -1.238 |
| H10 | 0.912 | -1.419 | 0.945 |
| H11 | 1.461 | 0.219 | 1.360 |
| H12 | 0.648 | -0.766 | 2.570 |
| H13 | -1.687 | -1.072 | 2.536 |
| H14 | -1.590 | -1.838 | 0.946 |
| H15 | -2.649 | -0.432 | 1.201 |
| H16 | -1.708 | 0.894 | -0.357 |
| H17 | 0.726 | 2.049 | 0.314 |
| H18 | -0.116 | 2.330 | -1.202 |
| H19 | 1.801 | 1.403 | -2.245 |
| H20 | 2.294 | 0.546 | -0.794 |
| H21 | -1.033 | -1.320 | -1.385 |

0.326 eV higher:
| atom | x (Å) | y (Å) | z (Å) |
| --- | --- | --- | --- |
| C1 | 0.670 | -0.508 | 1.513 |
| N2 | -0.650 | 0.044 | 1.152 |
| C3 | -1.668 | -0.871 | 1.509 |
| C4 | -0.709 | 0.534 | -0.208 |
| C5 | 0.369 | 1.591 | -0.585 |
| C6 | 1.431 | 0.859 | -1.378 |
| C7 | 0.786 | -0.408 | -1.879 |
| O8 | 1.165 | -1.210 | -2.712 |
| N9 | -0.440 | -0.524 | -1.217 |
| H10 | 0.928 | -1.386 | 0.947 |
| H11 | 1.453 | 0.232 | 1.366 |
| H12 | 0.670 | -0.701 | 2.563 |
| H13 | -1.691 | -1.052 | 2.555 |
| H14 | -1.578 | -1.833 | 0.948 |
| H15 | -2.657 | -0.470 | 1.184 |
| H16 | -1.690 | 0.889 | -0.360 |
| H17 | 0.753 | 2.054 | 0.284 |
| H18 | -0.078 | 2.301 | -1.166 |
| H19 | 1.817 | 1.392 | -2.232 |
| H20 | 2.303 | 0.531 | -0.792 |
| H21 | -1.036 | -1.320 | -1.397 |

NC/C=[O+]\[O-]:

3.168 eV higher:
| atom | x (Å) | y (Å) | z (Å) |
| --- | --- | --- | --- |
| N1 | 0.669 | 1.055 | 0.540 |
| C2 | 0.484 | 0.309 | -0.613 |
| C3 | -0.782 | -0.329 | -0.388 |
| O4 | -0.890 | -1.601 | 0.138 |
| O5 | 0.170 | -2.162 | 0.852 |
| H6 | -0.109 | 1.479 | 1.082 |
| H7 | 0.869 | 0.178 | 1.461 |
| H8 | 1.292 | -0.378 | -0.753 |
| H9 | 0.353 | 1.092 | -1.165 |
| H10 | -1.841 | -0.052 | -1.055 |

Relaxed:
| atom | x (Å) | y (Å) | z (Å) |
| --- | --- | --- | --- |
| N1 | 0.717 | 0.930 | 0.776 |
| C2 | 0.417 | 0.374 | -0.540 |
| C3 | -0.842 | -0.413 | -0.559 |
| O4 | -0.977 | -1.464 | 0.139 |
| O5 | 0.101 | -1.862 | 0.871 |
| H6 | -0.021 | 1.554 | 1.075 |
| H7 | 0.763 | 0.161 | 1.435 |
| H8 | 1.231 | -0.295 | -0.821 |
| H9 | 0.351 | 1.175 | -1.272 |
| H10 | -1.742 | -0.159 | -1.103 |

CC(=O)NCC(=O)/N=C\CO:

0.447 eV higher:
| atom | x (Å) | y (Å) | z (Å) |
| --- | --- | --- | --- |
| C1 | 2.442 | 1.395 | -0.453 |
| C2 | 1.235 | 0.565 | -0.830 |
| O3 | 1.287 | -0.679 | -0.918 |
| N4 | 0.123 | 1.298 | -1.030 |
| C5 | -1.163 | 0.641 | -1.300 |
| C6 | -1.904 | 0.237 | -0.069 |
| O7 | -3.140 | -0.038 | -0.145 |
| N8 | -1.297 | 0.354 | 1.137 |
| C9 | -0.723 | -0.594 | 1.842 |
| C10 | -0.565 | -1.992 | 1.352 |
| O11 | -0.759 | -2.187 | 0.021 |
| H12 | 2.593 | 1.291 | 0.597 |
| H13 | 2.373 | 2.432 | -0.718 |
| H14 | 3.293 | 0.936 | -0.956 |
| H15 | 0.143 | 2.274 | -0.880 |
| H16 | -1.759 | 1.306 | -1.870 |
| H17 | -1.002 | -0.244 | -1.880 |
| H18 | -0.350 | -0.356 | 2.802 |
| H19 | -1.286 | -2.630 | 1.978 |
| H20 | 0.466 | -2.277 | 1.682 |
| H21 | 0.005 | -1.793 | -0.447 |

Relaxed:
| atom | x (Å) | y (Å) | z (Å) |
| --- | --- | --- | --- |
| C1 | 2.466 | 1.379 | -0.467 |
| C2 | 1.247 | 0.572 | -0.822 |
| O3 | 1.292 | -0.653 | -0.898 |
| N4 | 0.114 | 1.272 | -1.036 |
| C5 | -1.162 | 0.644 | -1.281 |
| C6 | -1.949 | 0.221 | -0.044 |
| O7 | -3.116 | -0.066 | -0.130 |
| N8 | -1.297 | 0.376 | 1.184 |
| C9 | -0.741 | -0.561 | 1.827 |
| C10 | -0.553 | -1.987 | 1.374 |
| O11 | -0.789 | -2.182 | 0.012 |
| H12 | 2.630 | 1.300 | 0.607 |
| H13 | 2.369 | 2.428 | -0.733 |
| H14 | 3.327 | 0.950 | -0.971 |
| H15 | 0.132 | 2.258 | -0.847 |
| H16 | -1.795 | 1.321 | -1.849 |
| H17 | -1.008 | -0.252 | -1.879 |
| H18 | -0.343 | -0.321 | 2.812 |
| H19 | -1.250 | -2.613 | 1.935 |
| H20 | 0.459 | -2.292 | 1.665 |
| H21 | -0.035 | -1.790 | -0.460 |

FC[C@H]1O[C@@H]1[C@H]1CO1:

Relaxed:
| atom | x (Å) | y (Å) | z (Å) |
| --- | --- | --- | --- |
| F1 | 2.183 | -0.482 | 2.765 |
| C2 | 1.052 | 0.090 | 2.206 |
| C3 | 1.029 | -0.166 | 0.738 |
| O4 | 0.484 | -1.422 | 0.323 |
| C5 | -0.246 | -0.232 | 0.026 |
| C6 | -0.329 | 0.128 | -1.412 |
| C7 | -1.612 | 0.119 | -2.107 |
| O8 | -1.014 | 1.349 | -1.683 |
| H9 | 1.088 | 1.161 | 2.406 |
| H10 | 0.178 | -0.352 | 2.679 |
| H11 | 1.913 | 0.138 | 0.189 |
| H12 | -1.166 | -0.104 | 0.589 |
| H13 | 0.580 | -0.031 | -1.981 |
| H14 | -2.505 | -0.163 | -1.562 |
| H15 | -1.636 | -0.032 | -3.178 |

0.892 eV higher:
| atom | x (Å) | y (Å) | z (Å) |
| --- | --- | --- | --- |
| F1 | 2.195 | -0.550 | 2.706 |
| C2 | 1.081 | 0.049 | 2.227 |
| C3 | 1.019 | -0.188 | 0.769 |
| O4 | 0.433 | -1.430 | 0.267 |
| C5 | -0.314 | -0.196 | 0.063 |
| C6 | -0.277 | 0.093 | -1.448 |
| C7 | -1.599 | 0.141 | -2.089 |
| O8 | -0.993 | 1.346 | -1.749 |
| H9 | 1.074 | 1.165 | 2.383 |
| H10 | 0.173 | -0.353 | 2.678 |
| H11 | 1.900 | 0.115 | 0.150 |
| H12 | -1.154 | -0.103 | 0.523 |
| H13 | 0.575 | 0.028 | -1.992 |
| H14 | -2.505 | -0.121 | -1.580 |
| H15 | -1.644 | -0.085 | -3.212 |